Deprotonation enthalpies (computed, gas phase, 298.15 K, from a machine-learned potential, ±0.5 kcal/mol):

NCNC(=O)C(N)S

ion formed	atom	deprotonation enthalpy (kcal/mol)
NCNC(=O)C(N)[S-]	S	337.6
NC[N-]C(=O)C(N)S	N	348.2
NCNC(=O)[C-](N)S	C	363.4
[NH-]CNC(=O)C(N)S	N	380.7

CN(C)c1nc[nH]n1

ion formed	atom	deprotonation enthalpy (kcal/mol)
CN(C)c1nc[n-]n1	N	345.7